Calculated reaction energies (isolated molecules, 298.15 K, ±3 kJ/mol)

| reaction | reaction enthalpy (kJ/mol) | Gibbs energy of reaction (kJ/mol) | log10 K |
| --- | --- | --- | --- |
| COc1ccoc1F + O[N+](=O)[O-] -> COc1cc([N+](=O)[O-])oc1F + O | -103.7 | -98.1 | 17.2 |
| COc1ccoc1F + ClCl -> Fc1occc1OCCl + Cl | -124.9 | -121.1 | 21.2 |
| COc1cn[nH]n1 + O[N+](=O)[O-] -> COc1n[nH]nc1[N+](=O)[O-] + O | -91.1 | -85.5 | 15.0 |
| COc1cn[nH]n1 + ClCl -> ClCOc1cn[nH]n1 + Cl | -120.9 | -118.8 | 20.8 |
| COc1cnc(CN)o1 + C -> CN + COc1cnc(C)o1 | 15.0 | 7.5 | -1.3 |
| COc1cnc(CN)o1 + O[N+](=O)[O-] -> COc1oc(CN)nc1[N+](=O)[O-] + O | -101.5 | -97.4 | 17.1 |
| COc1cnc(NO)o1 + O[N+](=O)[O-] -> COc1oc(NO)nc1[N+](=O)[O-] + O | -99.7 | -95.8 | 16.8 |